Calculated geometry (gas phase, Å, at the energy minimum):

CCC/N=C(/Cc1ccncc1)OC, C11H16N2O

Rotational constants (GHz): 1.110, 0.393, 0.322

30
CCC/N=C(/Cc1ccncc1)OC C11H16N2O
C 2.9081 1.2612 -2.0687
C 1.6870 1.8164 -2.7863
C 0.4480 1.7907 -1.9091
N 0.1001 0.4132 -1.5787
C -0.8281 0.2280 -0.7378
C -1.1842 -1.1681 -0.3081
C -0.6204 -1.5166 1.0496
C -1.3507 -2.2641 1.9677
C -0.7813 -2.5759 3.1967
N 0.4450 -2.1985 3.5641
C 1.1410 -1.4849 2.6745
C 0.6612 -1.1218 1.4223
O -1.4659 1.2850 -0.1656
C -2.5643 1.0499 0.7078
H 2.7315 0.2304 -1.7650
H 3.7900 1.2824 -2.7072
H 3.1278 1.8451 -1.1733
H 1.8731 2.8456 -3.1003
H 1.4896 1.2344 -3.6880
H 0.6247 2.3659 -0.9945
H -0.3940 2.2665 -2.4187
H -2.2627 -1.3244 -0.3061
H -0.7526 -1.8276 -1.0584
H -2.3530 -2.6000 1.7359
H -1.3385 -3.1541 3.9227
H 2.1352 -1.1866 2.9809
H 1.2751 -0.5418 0.7464
H -2.8636 2.0280 1.0693
H -2.2789 0.4257 1.5528
H -3.3995 0.5959 0.1750

CC/N=C(/CC#N)OC, C6H10N2O

Rotational constants (GHz): 2.825, 0.910, 0.759

19
CC/N=C(/CC#N)OC C6H10N2O
C -3.0417 1.0000 -0.5009
C -1.5547 0.8198 -0.7256
N -0.9840 0.0185 0.3525
C 0.2366 -0.2923 0.2640
C 0.8570 -1.1277 1.3606
C 1.8740 -0.3988 2.1202
N 2.6875 0.1776 2.7049
O 1.0048 0.1163 -0.7752
C 2.3076 -0.4364 -0.9526
H -3.2232 1.4923 0.4525
H -3.5431 0.0341 -0.4814
H -3.4825 1.6034 -1.2934
H -1.3625 0.3386 -1.6877
H -1.0508 1.7887 -0.7588
H 0.0481 -1.4103 2.0275
H 1.3112 -2.0349 0.9628
H 2.2590 -1.5158 -1.0920
H 2.6931 0.0192 -1.8575
H 2.9636 -0.1923 -0.1199

CC/N=C(\CC#N)OC, C6H10N2O

Rotational constants (GHz): 1.911, 1.323, 0.905

19
CC/N=C(\CC#N)OC C6H10N2O
C -0.4544 1.1251 2.1049
C 0.3116 -0.0741 1.5704
N -0.3509 -0.6020 0.3904
C 0.1868 -0.4935 -0.7444
C 1.5346 0.1093 -1.1032
C 1.5644 1.5516 -0.8689
N 1.5780 2.6896 -0.6674
O -0.4129 -0.9413 -1.8646
C -1.7013 -1.5260 -1.6710
H 0.0012 1.4861 3.0258
H -1.4869 0.8491 2.3093
H -0.4484 1.9365 1.3792
H 0.3160 -0.8673 2.3179
H 1.3539 0.2069 1.3904
H 2.3230 -0.3547 -0.5127
H 1.7325 -0.0853 -2.1538
H -2.0386 -1.8103 -2.6614
H -2.3794 -0.8055 -1.2204
H -1.6293 -2.3943 -1.0206

CC/N=C(/CC(=O)OC)OC, C7H13NO3

Rotational constants (GHz): 1.771, 0.577, 0.486

24
CC/N=C(/CC(=O)OC)OC C7H13NO3
C -3.0508 -1.6065 1.8761
C -2.5608 -0.7631 0.7163
N -1.2392 -0.2261 1.0185
C -0.6618 0.4435 0.1139
C 0.7135 0.9877 0.3819
C 1.8011 0.1415 -0.2341
O 1.6455 -0.6765 -1.1037
O 2.9896 0.4295 0.3132
C 4.0811 -0.3412 -0.2059
O -1.2663 0.6744 -1.0786
C -0.5899 1.4241 -2.0811
H -4.0477 -1.9982 1.6765
H -3.0857 -1.0146 2.7891
H -2.3773 -2.4452 2.0449
H -3.2543 0.0588 0.5190
H -2.5189 -1.3575 -0.1998
H 0.8547 0.9984 1.4585
H 0.8389 2.0098 0.0231
H 4.1839 -0.1794 -1.2755
H 4.9602 0.0075 0.3226
H 3.9127 -1.3982 -0.0196
H -1.2467 1.4114 -2.9446
H 0.3589 0.9626 -2.3436
H -0.4407 2.4572 -1.7671

CC/N=C(\CC(=O)OC)OC, C7H13NO3

Rotational constants (GHz): 1.465, 0.722, 0.557

24
CC/N=C(\CC(=O)OC)OC C7H13NO3
C -0.8957 -0.1115 -2.5674
C 0.1031 0.7882 -1.8576
N 1.1522 -0.0173 -1.2619
C 1.3150 -0.0207 -0.0100
C 0.5912 0.7731 1.0438
C -0.7851 0.2256 1.3356
O -1.2855 -0.7383 0.8194
O -1.3931 0.9738 2.2685
C -2.7078 0.5271 2.6216
O 2.2437 -0.8097 0.5732
C 2.9581 -1.6659 -0.3144
H -1.3705 -0.7793 -1.8512
H -0.3900 -0.7129 -3.3204
H -1.6657 0.4854 -3.0557
H -0.4259 1.4161 -1.1332
H 0.5719 1.4569 -2.5813
H 0.4859 1.8165 0.7511
H 1.1668 0.7536 1.9668
H -3.3498 0.5122 1.7452
H -2.6638 -0.4714 3.0483
H -3.0703 1.2409 3.3517
H 3.5119 -1.0828 -1.0467
H 2.2700 -2.3239 -0.8404
H 3.6334 -2.2355 0.3150

CC/N=C(\CC)OC, C6H13NO

Rotational constants (GHz): 2.240, 1.599, 1.059

21
CC/N=C(\CC)OC C6H13NO
C 2.0131 1.5528 0.9412
C 1.4602 0.9009 -0.3163
N 0.8932 -0.4008 -0.0052
C -0.3575 -0.5031 0.1676
C -1.4291 0.5461 0.0593
C -2.0198 0.5876 -1.3495
O -0.9117 -1.7020 0.4608
C -0.0069 -2.8009 0.5118
H 1.2104 1.7605 1.6489
H 2.5166 2.4897 0.7056
H 2.7238 0.8862 1.4265
H 0.7450 1.5719 -0.8011
H 2.2709 0.7377 -1.0259
H -1.0214 1.5184 0.3284
H -2.2064 0.3016 0.7811
H -1.2562 0.8436 -2.0830
H -2.4343 -0.3824 -1.6170
H -2.8145 1.3287 -1.4119
H -0.6170 -3.6667 0.7466
H 0.7483 -2.6415 1.2779
H 0.4935 -2.9284 -0.4458